Computed conformers (isolated molecules, atoms numbered as in the SMILES, hydrogens last, from a machine-learned potential, ±0.1 kcal/mol):

NC[C@H]1C[C@H]1c1ccncc1

conformer: shape | ΔE (kcal/mol)
- 1: H12-N1-C2-C3 -176°; N1-C2-C3-C4 -151°; C4-C5-C6-C7 -1° | 0.00
- 2: H12-N1-C2-C3 -179°; N1-C2-C3-C4 88°; C4-C5-C6-C7 -27° | 1.13
- 3: H12-N1-C2-C3 175°; N1-C2-C3-C4 -160°; C4-C5-C6-C7 140° | 1.36
- 4: H12-N1-C2-C3 -55°; N1-C2-C3-C4 85°; C4-C5-C6-C7 -24° | 1.37
- 5: H12-N1-C2-C3 64°; N1-C2-C3-C4 82°; C4-C5-C6-C7 164° | 1.86

C[Si](C)(C)[C@H]1CC[C@H]2C[C@H](CC(=O)c3ccccc3)CC[C@H]2C1

- 1: C1-Si2-C5-C6 172°; C9-C10-C11-C12 167°; C10-C11-C12-O13 -9°; C11-C12-C14-C15 3° | 0.00
- 2: C1-Si2-C5-C6 56°; C9-C10-C11-C12 72°; C10-C11-C12-O13 3°; C11-C12-C14-C15 -180° | 0.33
- 3: C1-Si2-C5-C6 -172°; C9-C10-C11-C12 72°; C10-C11-C12-O13 10°; C11-C12-C14-C15 0° | 0.38
- 4: C1-Si2-C5-C6 -64°; C9-C10-C11-C12 67°; C10-C11-C12-O13 -99°; C11-C12-C14-C15 4° | 0.41
- 5: C1-Si2-C5-C6 -54°; C9-C10-C11-C12 62°; C10-C11-C12-O13 -106°; C11-C12-C14-C15 -171° | 0.53